**Conformers of CC[C@H](O[C@H](C(=O)c1ncns1)c1nnns1)SC(C)C, calculated (gas phase, atoms numbered as in the SMILES, hydrogens last, ±0.1 kcal/mol)**

conformer: shape | relative energy (kcal/mol)
- 1: C1-C2-C3-O4 -62°; C2-C3-O4-C5 172°; C3-O4-C5-C6 -73°; O4-C5-C6-O7 -14°; C5-C6-C8-N9 -14° | 0.00
- 2: C1-C2-C3-O4 -48°; C2-C3-O4-C5 -58°; C3-O4-C5-C6 -83°; O4-C5-C6-O7 -61°; C5-C6-C8-N9 -3° | 0.13
- 3: C1-C2-C3-O4 60°; C2-C3-O4-C5 83°; C3-O4-C5-C6 -162°; O4-C5-C6-O7 127°; C5-C6-C8-N9 -17° | 2.55
- 4: C1-C2-C3-O4 -49°; C2-C3-O4-C5 -87°; C3-O4-C5-C6 -175°; O4-C5-C6-O7 -4°; C5-C6-C8-N9 -9° | 2.71
- 5: C1-C2-C3-O4 -172°; C2-C3-O4-C5 89°; C3-O4-C5-C6 -161°; O4-C5-C6-O7 -101°; C5-C6-C8-N9 12° | 3.32